Deprotonation enthalpies of OCCc1cnsn1, computed (gas phase, 298.15 K, machine-learned potential, ±0.5 kcal/mol):

{"ion_formed": "[O-]CCc1cnsn1", "atom": "O", "deprotonation_enthalpy_kcal_per_mol": 363.8}